Computed bond dissociation enthalpies (isolated molecules, 298.15 K, machine-learned potential, ±1.9 kJ/mol)

C=CC1CC1P(C)C:

bond	radicals formed	bond dissociation enthalpy (kJ/mol)
C-P	C=CC1CC1[P]C + methyl radical, [CH3]	313.6
C-P	C=CC1[CH]C1 + C[P]C	344.2
C-H	C=C[C]1CC1P(C)C + hydrogen atom, [H]	396.4
C-H	[CH2]P(C)C1CC1C=C + hydrogen atom, [H]	410.1
C-H	C=CC1C[C]1P(C)C + hydrogen atom, [H]	417.6
C-H	C=[C]C1CC1P(C)C + hydrogen atom, [H]	446.4
C-H	C=CC1[CH]C1P(C)C + hydrogen atom, [H]	451.6
C-C	vinyl radical, [CH]=C + CP(C)C1[CH]C1	459.5
C-H	[CH]=CC1CC1P(C)C + hydrogen atom, [H]	466.0

C=CC1CC1S(C)(=O)=O:

bond	radicals formed	bond dissociation enthalpy (kJ/mol)
C-S	C=CC1CC1[S](=O)=O + methyl radical, [CH3]	304.0
C-S	C=CC1[CH]C1 + C[S](=O)=O	338.5
C-H	C=C[C]1CC1S(C)(=O)=O + hydrogen atom, [H]	400.5
C-H	[CH2]S(=O)(=O)C1CC1C=C + hydrogen atom, [H]	436.9
C-H	C=CC1C[C]1S(C)(=O)=O + hydrogen atom, [H]	448.5
C-H	C=[C]C1CC1S(C)(=O)=O + hydrogen atom, [H]	449.2
C-H	C=CC1[CH]C1S(C)(=O)=O + hydrogen atom, [H]	456.9
C-C	vinyl radical, [CH]=C + CS(=O)(=O)C1[CH]C1	462.4
C-H	[CH]=CC1CC1S(C)(=O)=O + hydrogen atom, [H]	463.6

C=CC1CC1SC:

bond	radicals formed	bond dissociation enthalpy (kJ/mol)
C-S	C=CC1CC1[S] + methyl radical, [CH3]	295.9
C-S	C=CC1[CH]C1 + C[S]	342.7
C-H	[CH2]SC1CC1C=C + hydrogen atom, [H]	394.7
C-H	C=C[C]1CC1SC + hydrogen atom, [H]	400.7
C-H	C=CC1C[C]1SC + hydrogen atom, [H]	412.4
C-H	C=[C]C1CC1SC + hydrogen atom, [H]	448.7
C-H	C=CC1[CH]C1SC + hydrogen atom, [H]	452.1
C-C	vinyl radical, [CH]=C + CSC1[CH]C1	461.3
C-H	[CH]=CC1CC1SC + hydrogen atom, [H]	465.8

C=CC1CC1[SiH3]:

bond	radicals formed	bond dissociation enthalpy (kJ/mol)
Si-H	C=CC1CC1[SiH2] + hydrogen atom, [H]	385.0
C-H	C=C[C]1CC1[SiH3] + hydrogen atom, [H]	394.0
C-Si	C=CC1[CH]C1 + [SiH3]	394.0
C-H	C=CC1C[C]1[SiH3] + hydrogen atom, [H]	425.2
C-H	C=[C]C1CC1[SiH3] + hydrogen atom, [H]	445.7
C-H	C=CC1[CH]C1[SiH3] + hydrogen atom, [H]	453.3
C-C	vinyl radical, [CH]=C + [SiH3]C1[CH]C1	455.7
C-H	[CH]=CC1CC1[SiH3] + hydrogen atom, [H]	464.3